Computed bond dissociation enthalpies (gas phase, 298.15 K, some bonds left out, ±1.8 kJ/mol):

**ON=C(O)CF**

bond,radicals formed,bond dissociation enthalpy (kJ/mol)
N-O,[OH] (hydroxyl radical) + [N]=C(O)CF,285
O-H,[O]C(CF)=NO + [H] (hydrogen atom),355
C-H,ON=C(O)[CH]F + [H] (hydrogen atom),381
O-H,[O]N=C(O)CF + [H] (hydrogen atom),391
C-F,[CH2]C(O)=NO + [F] (fluorine atom),413
C-C,O[C]=NO + [CH2]F,442
C-O,ON=[C]CF + [OH] (hydroxyl radical),472

**ON=C(O)C[SiH3]**

bond,radicals formed,bond dissociation enthalpy (kJ/mol)
N-O,[OH] (hydroxyl radical) + [N]=C(O)C[SiH3],280
C-Si,[CH2]C(O)=NO + [SiH3],323
C-H,ON=C(O)[CH][SiH3] + [H] (hydrogen atom),374
O-H,[O]N=C(O)C[SiH3] + [H] (hydrogen atom),375
Si-H,ON=C(O)C[SiH2] + [H] (hydrogen atom),388
C-C,O[C]=NO + [CH2][SiH3],444
C-O,ON=[C]C[SiH3] + [OH] (hydroxyl radical),466

**ON=CCBr**

bond,radicals formed,bond dissociation enthalpy (kJ/mol)
C-Br,[CH2]C=NO + [Br] (bromine atom),230
N-O,[OH] (hydroxyl radical) + [N]=CCBr,264
O-H,[O]N=CCBr + [H] (hydrogen atom),356
C-H,ON=C[CH]Br + [H] (hydrogen atom),363
C-C,[CH]=NO + [CH2]Br,400
C-H,ON=[C]CBr + [H] (hydrogen atom),446

**ON=CCC(F)(F)F**

bond,radicals formed,bond dissociation enthalpy (kJ/mol)
N-O,[OH] (hydroxyl radical) + [N]=CCC(F)(F)F,265
C-C,[CH2]C=NO + F[C](F)F,357
O-H,[O]N=CCC(F)(F)F + [H] (hydrogen atom),358
C-H,ON=C[CH]C(F)(F)F + [H] (hydrogen atom),374
C-C,[CH]=NO + [CH2]C(F)(F)F,413
C-H,ON=[C]CC(F)(F)F + [H] (hydrogen atom),445
C-F,ON=CC[C](F)F + [F] (fluorine atom),534

**ON=CCC(F)F**

bond,radicals formed,bond dissociation enthalpy (kJ/mol)
N-O,[OH] (hydroxyl radical) + [N]=CCC(F)F,262
C-C,[CH2]C=NO + F[CH]F,337
O-H,[O]N=CCC(F)F + [H] (hydrogen atom),355
C-H,ON=C[CH]C(F)F + [H] (hydrogen atom),368
C-C,[CH]=NO + [CH2]C(F)F,412
C-H,ON=CC[C](F)F + [H] (hydrogen atom),426
C-H,ON=[C]CC(F)F + [H] (hydrogen atom),441
C-F,ON=CC[CH]F + [F] (fluorine atom),508

**ON=CCC1CC1**

bond,radicals formed,bond dissociation enthalpy (kJ/mol)
N-O,[OH] (hydroxyl radical) + [N]=CCC1CC1,257
C-H,ON=C[CH]C1CC1 + [H] (hydrogen atom),348
C-C,[CH2]C=NO + [CH]1CC1,352
O-H,[O]N=CCC1CC1 + [H] (hydrogen atom),353
C-C,[CH]=NO + [CH2]C1CC1,394
C-H,ON=[C]CC1CC1 + [H] (hydrogen atom),437
C-H,ON=CC[C]1CC1 + [H] (hydrogen atom),447
C-H,ON=CCC1[CH]C1 + [H] (hydrogen atom),456